Enthalpies of isomers (computed, isolated molecules, 298.15 K)

C13H19N (±0.2 kcal/mol):

isomer: ΔH relative to the lowest isomer listed (kcal/mol)
C/C(=C/C(C)(C)C)c1ccc(N)cc1: 0.0
C/C(=C\C(C)(C)C)c1ccc(N)cc1: 0.2

C11H20O (±0.5 kcal/mol):

CC[C@@H]1CCC[C@H](CC(C)=O)C1: 0.0
OC[C@@H]1CC[C@H]2CCCCC[C@H]21: 9.7
CC(=O)[C@H]1CCC[C@@H](C)CCC1: 11.4
C1CCC(OC2CCCC2)CC1: 11.4
CCO[C@@H]1C[C@@H]2CCC[C@@H]2[C@H]1C: 13.2
C=C[C@@H]1C[C@@H](C(C)(C)C)C[C@H]1O: 19.1
C=C[C@@H]1CCC[C@](C)(CO)CC1: 25.2
C=C(C(C)C)[C@@]1(C)CCCOC1: 27.5

C3H5ClO2Si (±0.3 kcal/mol):

O=C([SiH3])CC(=O)Cl: 0.0
O=C([SiH3])C(=O)CCl: 11.0